Conformers of CC#C[C@@H]1CC[C@@H](N(C)C)C1, calculated (isolated molecules, atoms numbered as in the SMILES, hydrogens last, ±0.1 kcal/mol):

conformer  shape             ΔE (kcal/mol)
1          C6-C7-N8-C9 177°  0.00
2          C6-C7-N8-C9 179°  0.69
3          C6-C7-N8-C9 70°   0.69
4          C6-C7-N8-C9 -75°  0.97
5          C6-C7-N8-C9 -75°  1.85